Computed bond lengths and angles (gas phase, atoms numbered as in the SMILES, hydrogens last)

**NC[C@@H]1C(=O)N[C@@H]1c1ccco1**

bond	length (Å)
N1-C2	1.461
C2-C3	1.510
C3-C4	1.535
C4=O5	1.201
C4-N6	1.372
N6-C7	1.459
C7-C8	1.482
C8:C9	1.356
C9:C10	1.434
C10:C11	1.353
C11:O12	1.364
C7-C3	1.572
O12:C8	1.364
N1-H13	1.011
N1-H14	1.012
C2-H15	1.096
C2-H16	1.090
C3-H17	1.089
N6-H18	1.007
C7-H19	1.090
C9-H20	1.075
C10-H21	1.075
C11-H22	1.074

angle	value (degrees)
N1-C2-C3	110.1
C2-C3-C4	116.0
C2-C3-C7	118.8
C4-C3-C7	85.2
C3-C4-O5	135.7
C3-C4-N6	91.7
O5-C4-N6	132.6
C4-N6-C7	95.9
N6-C7-C8	113.4
N6-C7-C3	87.1
C8-C7-C3	118.2
C7-C8-C9	133.6
C7-C8-O12	116.0
C9-C8-O12	110.3

**CC1CCCC1 (methylcyclopentane)**

bond	length (Å)
C1-C2	1.517
C2-C3	1.527
C3-C4	1.535
C4-C5	1.551
C5-C6	1.536
C6-C2	1.528
C1-H7	1.092
C1-H8	1.090
C1-H9	1.090
C2-H10	1.096
C3-H11	1.090
C3-H12	1.094
C4-H13	1.089
C4-H14	1.090
C5-H15	1.089
C5-H16	1.090
C6-H17	1.090
C6-H18	1.094

angle	value (degrees)
C1-C2-C3	114.4
C1-C2-C6	114.3
C3-C2-C6	101.7
C2-C3-C4	104.5
C3-C4-C5	105.4
C4-C5-C6	105.5
C5-C6-C2	104.6

**C=Cc1ccc2cc(C(C)C)oc2c1**

bond	length (Å)
C1=C2	1.337
C2-C3	1.468
C3:C4	1.411
C4:C5	1.383
C5:C6	1.399
C6:C7	1.440
C7:C8	1.355
C8-C9	1.489
C9-C10	1.522
C9-C11	1.529
C8:O12	1.376
O12:C13	1.364
C13:C14	1.383
C14:C3	1.395
C13:C6	1.395
C1-H15	1.081
C1-H16	1.079
C2-H17	1.084
C4-H18	1.081
C5-H19	1.081
C7-H20	1.076
C9-H21	1.094
C10-H22	1.091
C10-H23	1.089
C10-H24	1.089
C11-H25	1.088
C11-H26	1.090
C11-H27	1.090
C14-H28	1.081

angle	value (degrees)
C1-C2-C3	126.7
C2-C3-C4	122.2
C2-C3-C14	118.3
C4-C3-C14	119.6
C3-C4-C5	122.0
C4-C5-C6	118.7
C5-C6-C7	136.1
C5-C6-C13	118.5
C7-C6-C13	105.4
C6-C7-C8	106.4
C7-C8-C9	133.2
C7-C8-O12	111.4
C9-C8-O12	115.4
C8-C9-C10	110.9